## Computed conformers (isolated molecules, atoms numbered as in the SMILES, hydrogens last, from a machine-learned potential, ±0.1 kcal/mol)

### CSc1cnc2ncnc(C(=O)O)c2c1

{"conformer": "1", "shape": "C1-S2-C3-C4 -180°; N9-C10-C11-O12 -180°; C10-C11-O13-H21 0°; hydrogen bond O13-H···N9 1.93 Å", "energy_above_the_lowest_kcal_per_mol": 0.00}
{"conformer": "2", "shape": "C1-S2-C3-C4 -2°; N9-C10-C11-O12 -179°; C10-C11-O13-H21 0°; hydrogen bond O13-H···N9 1.94 Å", "energy_above_the_lowest_kcal_per_mol": 2.37}
{"conformer": "3", "shape": "C1-S2-C3-C4 60°; N9-C10-C11-O12 -179°; C10-C11-O13-H21 0°; hydrogen bond O13-H···N9 1.93 Å", "energy_above_the_lowest_kcal_per_mol": 3.01}
{"conformer": "4", "shape": "C1-S2-C3-C4 177°; N9-C10-C11-O12 -158°; C10-C11-O13-H21 -179°", "energy_above_the_lowest_kcal_per_mol": 4.56}
{"conformer": "5", "shape": "C1-S2-C3-C4 3°; N9-C10-C11-O12 -158°; C10-C11-O13-H21 -179°", "energy_above_the_lowest_kcal_per_mol": 6.56}

### CSc1cncc([C@@H](O)/N=N/[C@H]2OCCCCC[C@@H]2C(N)=O)n1

{"conformer": "1", "shape": "C1-S2-C3-C4 175°; C6-C7-C8-O9 138°; C7-C8-O9-H30 58°; C7-C8-N10-N11 -105°; N10-N11-C12-O13 124°", "energy_above_the_lowest_kcal_per_mol": 0.00}
{"conformer": "2", "shape": "C1-S2-C3-C4 178°; C6-C7-C8-O9 153°; C7-C8-O9-H30 32°; C7-C8-N10-N11 124°; N10-N11-C12-O13 130°; hydrogen bond O9-H···N23 2.11 Å", "energy_above_the_lowest_kcal_per_mol": 2.26}
{"conformer": "3", "shape": "C1-S2-C3-C4 -172°; C6-C7-C8-O9 121°; C7-C8-O9-H30 111°; C7-C8-N10-N11 -116°; N10-N11-C12-O13 145°; hydrogen bond O9-H···N11 1.91 Å; hydrogen bond N21-H···N23 2.18 Å", "energy_above_the_lowest_kcal_per_mol": 3.65}
{"conformer": "4", "shape": "C1-S2-C3-C4 1°; C6-C7-C8-O9 165°; C7-C8-O9-H30 23°; C7-C8-N10-N11 118°; N10-N11-C12-O13 139°; hydrogen bond O9-H···N23 2.05 Å", "energy_above_the_lowest_kcal_per_mol": 4.47}
{"conformer": "5", "shape": "C1-S2-C3-C4 -176°; C6-C7-C8-O9 121°; C7-C8-O9-H30 93°; C7-C8-N10-N11 -108°; N10-N11-C12-O13 -89°; hydrogen bond O9-H···N11 1.98 Å", "energy_above_the_lowest_kcal_per_mol": 5.92}

### CSc1cncc(OC(F)(F)F)n1

{"conformer": "1", "shape": "C1-S2-C3-C4 179°; C6-C7-O8-C9 -180°; C7-O8-C9-F10 62°", "energy_above_the_lowest_kcal_per_mol": 0.00}
{"conformer": "2", "shape": "C1-S2-C3-C4 -180°; C6-C7-O8-C9 0°; C7-O8-C9-F10 180°", "energy_above_the_lowest_kcal_per_mol": 1.67}
{"conformer": "3", "shape": "C1-S2-C3-C4 180°; C6-C7-O8-C9 84°; C7-O8-C9-F10 55°", "energy_above_the_lowest_kcal_per_mol": 1.87}

### CSc1cncc(Oc2ccccc2)n1

{"conformer": "1", "shape": "C1-S2-C3-C4 -180°; C6-C7-O8-C9 173°; C7-O8-C9-C10 -75°", "energy_above_the_lowest_kcal_per_mol": 0.00}
{"conformer": "2", "shape": "C1-S2-C3-C4 -180°; C6-C7-O8-C9 -174°; C7-O8-C9-C10 71°", "energy_above_the_lowest_kcal_per_mol": 0.02}
{"conformer": "3", "shape": "C1-S2-C3-C4 -179°; C6-C7-O8-C9 7°; C7-O8-C9-C10 83°", "energy_above_the_lowest_kcal_per_mol": 1.62}
{"conformer": "4", "shape": "C1-S2-C3-C4 -179°; C6-C7-O8-C9 -14°; C7-O8-C9-C10 -69°", "energy_above_the_lowest_kcal_per_mol": 1.67}

### CSc1cncc2cc3c(cc12)CCN3

{"conformer": "1", "shape": "C1-S2-C3-C4 104°", "energy_above_the_lowest_kcal_per_mol": 0.00}
{"conformer": "2", "shape": "C1-S2-C3-C4 -104°", "energy_above_the_lowest_kcal_per_mol": 0.07}

### CSc1cncc2ccc(C(=O)NC[C@@H]3NC[C@@]3(C)F)cc12

{"conformer": "1", "shape": "C1-S2-C3-C4 103°; C9-C10-C11-O12 19°; C10-C11-N13-C14 177°; C11-N13-C14-C15 -83°; N13-C14-C15-N16 -61°", "energy_above_the_lowest_kcal_per_mol": 0.00}
{"conformer": "2", "shape": "C1-S2-C3-C4 -103°; C9-C10-C11-O12 -22°; C10-C11-N13-C14 -178°; C11-N13-C14-C15 88°; N13-C14-C15-N16 -57°; hydrogen bond N16-H···O12 2.29 Å", "energy_above_the_lowest_kcal_per_mol": 1.53}
{"conformer": "3", "shape": "C1-S2-C3-C4 -108°; C9-C10-C11-O12 -161°; C10-C11-N13-C14 172°; C11-N13-C14-C15 -90°; N13-C14-C15-N16 -63°", "energy_above_the_lowest_kcal_per_mol": 1.94}
{"conformer": "4", "shape": "C1-S2-C3-C4 105°; C9-C10-C11-O12 -27°; C10-C11-N13-C14 -179°; C11-N13-C14-C15 88°; N13-C14-C15-N16 -71°; hydrogen bond N16-H···O12 2.21 Å", "energy_above_the_lowest_kcal_per_mol": 2.07}
{"conformer": "5", "shape": "C1-S2-C3-C4 102°; C9-C10-C11-O12 19°; C10-C11-N13-C14 -180°; C11-N13-C14-C15 -115°; N13-C14-C15-N16 -174°", "energy_above_the_lowest_kcal_per_mol": 2.62}